**Electron affinities of radicals (computed, gas phase, 298.15 K, ±0.02 eV)**

radical: anion, electron affinity (eV)
N[C](Br)C(=O)OCO: N[C-](Br)C(=O)OCO, 1.724